Computed bond dissociation enthalpies of O=C(C[SiH3])Oc1ccccc1 (isolated molecules, 298.15 K, some bonds left out, machine-learned potential, ±0.5 kcal/mol)

{"bond": "C-H", "radicals_formed": "O=C(C[SiH3])Oc1[c]cccc1 + [H]", "bond_dissociation_enthalpy_kcal_per_mol": 113.8}
{"bond": "C-H", "radicals_formed": "O=C(C[SiH3])Oc1cc[c]cc1 + [H]", "bond_dissociation_enthalpy_kcal_per_mol": 113.4}
{"bond": "C-H", "radicals_formed": "O=C(C[SiH3])Oc1c[c]ccc1 + [H]", "bond_dissociation_enthalpy_kcal_per_mol": 113.0}
{"bond": "C-O", "radicals_formed": "[O]C(=O)C[SiH3] + [c]1ccccc1", "bond_dissociation_enthalpy_kcal_per_mol": 100.0}
{"bond": "C-H", "radicals_formed": "O=C([CH][SiH3])Oc1ccccc1 + [H]", "bond_dissociation_enthalpy_kcal_per_mol": 96.4}
{"bond": "Si-H", "radicals_formed": "O=C(C[SiH2])Oc1ccccc1 + [H]", "bond_dissociation_enthalpy_kcal_per_mol": 92.6}
{"bond": "C-Si", "radicals_formed": "[CH2]C(=O)Oc1ccccc1 + [SiH3]", "bond_dissociation_enthalpy_kcal_per_mol": 84.0}
{"bond": "C-O", "radicals_formed": "O=[C]C[SiH3] + [O]c1ccccc1", "bond_dissociation_enthalpy_kcal_per_mol": 75.9}